Vibrations of NS(=O)(=O)[C@H]1CC[C@H]1O, C4H9NO3S, calculated (isolated molecules, harmonic):

Vibrational wavenumbers, cm⁻¹: 96, 136, 168, 212, 278, 315, 349, 429, 458, 469, 536, 570, 597, 641, 686, 746, 763, 881, 902, 951, 971, 1018, 1050, 1100, 1105, 1147, 1179, 1193, 1237, 1259, 1268, 1276, 1318, 1344, 1409, 1453, 1482, 1501, 1598, 3085, 3090, 3097, 3108, 3142, 3156, 3507, 3635, 3754
Zero-point energy: 91.0 kcal/mol
Entropy at 298.15 K (vibrations below 60 cm^-1 counted as 60): 381.2 J/(mol K)
Rotational constants (GHz): 2.314, 1.354, 1.088